Calculated binding of pairs of molecules (isolated molecules, best geometry found, against the relaxed molecules far apart, from a machine-learned potential, ±0.1 kcal/mol)

| pair | energy gained on contact (kcal/mol) |
| --- | --- |
| CC[C@@H](Cl)OC with ClC(Cl)Cl (chloroform) | 5.3 |